Computed acidities of CB(C)C[N+](=O)[O-] (gas phase, 298.15 K, ±0.4 kcal/mol)

| ion formed | atom | deprotonation enthalpy (kcal/mol) |
| --- | --- | --- |
| CB(C)[CH-][N+](=O)[O-] | C | 337.3 |